Heats of reaction (computed, gas phase, 298.15 K, from a machine-learned potential, ±0.7 kcal/mol)

| reaction | type | heat of reaction (kcal/mol) | ΔG (kcal/mol) |
| --- | --- | --- | --- |
| CC(O)(C#N)c1ccc(C(F)(F)F)cc1 + methane (C) ⇌ acetonitrile (CC#N) + CC(O)c1ccc(C(F)(F)F)cc1 | exchange of groups with methane | -0.6 | -2.2 |
| CC(O)(C#N)c1ccc(C(F)(F)F)cc1 ⇌ C=C(C#N)c1ccc(C(F)(F)F)cc1 + water (O) | loss of water | 7.5 | -3.8 |
| CC(O)(C#N)c1ccccc1 + chlorine (ClCl) ⇌ N#CC(O)(CCl)c1ccccc1 + hydrogen chloride (Cl) | chlorination of a saturated carbon | -26.7 | -26.0 |
| CC(O)(C#N)c1ccccc1 + chlorine (ClCl) ⇌ CC(O)(C#N)c1cccc(Cl)c1 + hydrogen chloride (Cl) | chlorination of the aromatic ring | -29.0 | -28.4 |
| CC(O)(C#N)c1ccco1 + methane (C) ⇌ ethane (CC) + N#CC(O)c1ccco1 | exchange of groups with methane | 8.1 | 6.8 |
| CC(O)(C#N)c1ccco1 + chlorine (ClCl) ⇌ CC(O)(C#N)c1occc1Cl + hydrogen chloride (Cl) | chlorination of the aromatic ring | -24.4 | -23.6 |
| CC(O)(Cl)C#N ⇌ C=C(O)C#N + hydrogen chloride (Cl) | loss of hydrogen chloride | 12.3 | 1.4 |
| CC(O)(Cl)C#N + methane (C) ⇌ acetonitrile (CC#N) + CC(O)Cl | exchange of groups with methane | -4.5 | -5.9 |